## Interaction energies (computed, isolated molecules, molecules kept rigid in the shapes that they have in contact, zero with the same shapes far apart, from a machine-learned potential, ±0.4 kJ/mol)

### CC(=O)/C=N/O and Clc1ccccc1 (chlorobenzene), H···Cl

| distance (Å) | interaction energy (kJ/mol) |
| --- | --- |
| 2.00 | -7 |
| 2.20 | -18 |
| 2.40 | -21 |
| 2.60 | -20 |
| 2.80 | -17 |
| 3.10 | -13 |
| 3.40 | -9 |
| 3.90 | -5 |
| 4.40 | -3 |
| 5.40 | -1 |
| 6.40 | -1 |
| 8.40 | 0 |

### ClC(Cl)Cl (chloroform) and Cc1ccccc1 (toluene), Cl···C

| distance (Å) | interaction energy (kJ/mol) |
| --- | --- |
| 3.23 | -13 |
| 3.43 | -24 |
| 3.63 | -26 |
| 3.83 | -25 |
| 4.03 | -22 |
| 4.33 | -17 |
| 4.63 | -13 |
| 5.13 | -8 |
| 5.63 | -5 |
| 6.63 | -2 |
| 7.63 | -1 |
| 9.63 | 0 |

### CSCN=C=O and CN(C)C (trimethylamine), S···N

| distance (Å) | interaction energy (kJ/mol) |
| --- | --- |
| 3.33 | -15 |
| 3.53 | -23 |
| 3.73 | -24 |
| 3.93 | -23 |
| 4.13 | -21 |
| 4.43 | -16 |
| 4.73 | -13 |
| 5.23 | -8 |
| 5.73 | -5 |
| 6.73 | -2 |
| 7.73 | -1 |
| 9.73 | 0 |

### C#CC#C and Br (hydrogen bromide), C···Br

| distance (Å) | interaction energy (kJ/mol) |
| --- | --- |
| 3.52 | -4 |
| 3.72 | -9 |
| 3.92 | -10 |
| 4.12 | -9 |
| 4.32 | -8 |
| 4.62 | -6 |
| 4.92 | -5 |
| 5.42 | -3 |
| 5.92 | -2 |
| 6.92 | -1 |
| 7.92 | 0 |
| 9.92 | 0 |

### O=[N+]([O-])[C@@H]1C=N1 and CC (ethane), N···C

| distance (Å) | interaction energy (kJ/mol) |
| --- | --- |
| 3.00 | -4 |
| 3.20 | -9 |
| 3.40 | -10 |
| 3.60 | -10 |
| 3.80 | -9 |
| 4.10 | -6 |
| 4.40 | -5 |
| 4.90 | -3 |
| 5.40 | -1 |
| 6.40 | -1 |
| 7.40 | 0 |
| 9.40 | 0 |

### NC/C=C/CBr and NC=O (formamide), Br···C

| distance (Å) | interaction energy (kJ/mol) |
| --- | --- |
| 3.31 | -38 |
| 3.51 | -42 |
| 3.71 | -43 |
| 3.91 | -42 |
| 4.11 | -40 |
| 4.41 | -35 |
| 4.71 | -31 |
| 5.21 | -24 |
| 5.71 | -18 |
| 6.71 | -10 |
| 7.71 | -5 |
| 9.71 | -2 |